Bonds broken and formed, computed (isolated molecules, 298.15 K, bond dissociation enthalpies in kcal/mol, machine-learned potential, ±0.5 kcal/mol)

Oc1cccc(OCCl)c1 + O -> OCOc1cccc(O)c1 + Cl
Broken: C-Cl in Oc1cccc(OCCl)c1 82.5, O-H in O 118.6
Formed: C-O in OCOc1cccc(O)c1 98.0, Cl-H in Cl 103.0
ΔH = 201.1 - 201.0 = 0.1 kcal/mol